**Acidities (computed, gas phase, 298.15 K, from a machine-learned potential, ±2 kJ/mol)**

**CSCC=CC(N)=O**

| ion formed | atom | deprotonation enthalpy (kJ/mol) |
| --- | --- | --- |
| CSCC=CC([NH-])=O | N | 1477.1 |

**N#CC(N)C[SiH3]**

| ion formed | atom | deprotonation enthalpy (kJ/mol) |
| --- | --- | --- |
| N#C[C-](N)C[SiH3] | C | 1552.3 |

**CC(C)C1CC(N)CO1**

| ion formed | atom | deprotonation enthalpy (kJ/mol) |
| --- | --- | --- |
| CC(C)C1CC([NH-])CO1 | N | 1626.6 |

**C#CCOCOC(C)=O**

| ion formed | atom | deprotonation enthalpy (kJ/mol) |
| --- | --- | --- |
| C#CCOCOC([CH2-])=O | C | 1518.0 |
| [C-]#CCOCOC(C)=O | C | 1544.7 |